## Electron affinities of radicals, calculated (isolated molecules, 298.15 K, machine-learned potential, ±0.02 eV)

| radical | anion | electron affinity (eV) |
| --- | --- | --- |
| C[C](CC(=O)O)C(=O)OO | C[C-](CC(=O)O)C(=O)OO | 2.749 |
| CC([CH]C(=O)O)C(=O)OO | CC([CH-]C(=O)O)C(=O)OO | 2.316 |
| CC(CC([O])=O)C(=O)OO | CC(CC(=O)[O-])C(=O)OO | 3.868 |
| CC(CC(=O)O)C(=O)O[O] | CC(CC(=O)O)C(=O)O[O-] | 2.854 |
| CC([CH]C(=O)O)C(C)(C)C | CC([CH-]C(=O)O)C(C)(C)C | 1.823 |
| CC(CC([O])=O)C(C)(C)C | CC(CC(=O)[O-])C(C)(C)C | 3.395 |
| CC([CH]C(=O)O)C(F)(F)F | CC([CH-]C(=O)O)C(F)(F)F | 2.201 |
| CC(CC([O])=O)C(F)(F)F | CC(CC(=O)[O-])C(F)(F)F | 3.793 |
| CC([CH]C(=O)O)N(C)C | CC([CH-]C(=O)O)N(C)C | 1.857 |
| CC(CC([O])=O)N(C)C | CC(CC(=O)[O-])N(C)C | 3.173 |
| CC([CH]C(=O)O)OP(=O)(O)O | CC([CH-]C(=O)O)OP(=O)(O)O | 3.060 |
| CC(CC(=O)O)OP([O])(=O)O | CC(CC(=O)O)OP(=O)([O-])O | 4.927 |
| CC(CC([O])=O)OS(C)(=O)=O | CC(CC(=O)[O-])OS(C)(=O)=O | 4.076 |
| [CH2]S(=O)(=O)OC(C)CC(=O)O | [CH2-]S(=O)(=O)OC(C)CC(=O)O | 2.974 |